Bonds broken and formed (computed, gas phase, 298.15 K, bond dissociation enthalpies in kJ/mol, from a machine-learned potential, ±3 kJ/mol)

CC(=O)Nc1cccc2cc(CO)[nH]c12 + hydrogen chloride (Cl) → CC(=O)Nc1cc(Cl)cc2cc(CO)[nH]c12 + hydrogen ([H][H]): ΔH 61.5 kJ/mol
  broken: C-H in CC(=O)Nc1cccc2cc(CO)[nH]c12 474.2, Cl-H in hydrogen chloride (Cl) 431.1
  formed: C-Cl in CC(=O)Nc1cc(Cl)cc2cc(CO)[nH]c12 408.4, H-H in hydrogen ([H][H]) 435.4